Computed geometry and vibrations (isolated molecules, Å, at the energy minimum)

Cc1cccc(NC(=O)CC(=O)O)c1, C10H11NO3:

Harmonic vibrations (cm^-1): 22, 22, 36, 67, 73, 107, 181, 209, 255, 309, 312, 386, 423, 445, 489, 525, 551, 567, 608, 652, 689, 700, 718, 740, 790, 797, 893, 920, 924, 956, 972, 985, 986, 1016, 1032, 1065, 1122, 1166, 1188, 1190, 1225, 1280, 1290, 1302, 1330, 1353, 1415, 1417, 1456, 1471, 1497, 1503, 1526, 1609, 1648, 1663, 1750, 1798, 3040, 3057, 3107, 3131, 3156, 3172, 3180, 3201, 3239, 3529, 3759
Zero-point energy: 521.5 kJ/mol
Entropy at 298.15 K (vibrations below 60 cm^-1 counted as 60): 487.4 J/(mol K)
Rotational constants (GHz): 1.639, 0.332, 0.280

25
Cc1cccc(NC(=O)CC(=O)O)c1 C10H11NO3
H -0.2224 -0.4901 2.4738
H 0.3429 -1.7356 0.6841
N 0.3253 -0.9892 0.0023
C 0.5865 -1.3656 -1.2724
C -0.1095 1.4164 -0.3329
C -0.7143 2.7456 1.5843
C -0.6323 1.6164 2.3923
H -0.0608 -5.6246 -0.3735
O 0.5695 -0.6392 -2.2480
H -1.5847 3.9383 -1.0727
H 0.1119 3.7912 -1.5114
C -0.4564 2.6502 0.2196
C -0.5745 3.8565 -0.6695
C 0.4736 -3.8431 -0.4778
C -0.0270 0.2870 0.4793
H -0.3615 4.7713 -0.1195
H -0.9757 3.7024 2.0158
O 0.3134 -3.6726 0.7077
H 2.0814 -2.8654 -1.3966
O 0.2305 -5.0202 -1.0692
H -0.8315 1.6915 3.4519
C 0.9906 -2.8282 -1.4582
C -0.2911 0.3896 1.8469
H 0.0974 1.3293 -1.3869
H 0.7187 -3.1120 -2.4695

NC(=O)NCc1ccccc1, C8H10N2O:

Harmonic vibrations (cm^-1): 24, 64, 77, 168, 225, 305, 357, 397, 411, 455, 492, 527, 566, 609, 628, 663, 714, 770, 779, 831, 866, 888, 939, 994, 1010, 1018, 1025, 1051, 1096, 1113, 1153, 1173, 1200, 1239, 1264, 1330, 1344, 1369, 1395, 1483, 1490, 1533, 1550, 1633, 1637, 1654, 1777, 3070, 3137, 3166, 3182, 3190, 3198, 3207, 3585, 3611, 3702
Zero-point energy: 456.6 kJ/mol
Entropy at 298.15 K (vibrations below 60 cm^-1 counted as 60): 413.5 J/(mol K)
Rotational constants (GHz): 2.484, 0.629, 0.573

21
NC(=O)NCc1ccccc1 C8H10N2O
C -0.5674 -0.1977 -2.4843
H 1.7608 -0.0314 -0.6162
H -2.2340 -1.2183 -3.0874
H 2.8785 -1.2034 1.2590
C 0.1713 -0.0122 2.9062
H -1.9572 -0.2025 -1.0143
H 1.8567 -1.1943 3.5119
C 1.3699 -0.6815 2.6945
C 0.1156 0.6445 0.5777
C 1.9440 -0.6866 1.4260
H -0.8201 -1.5179 -3.9619
C -0.4506 0.6480 1.8501
H 0.1307 1.8577 -1.1926
H -0.2784 -0.0004 3.8891
N -1.2680 0.3840 -1.4548
H -1.3817 1.1751 2.0183
C -0.5832 1.3203 -0.5740
C 1.3229 -0.0277 0.3729
H -1.3174 2.0318 -0.1982
O 0.5373 0.1661 -2.8391
N -1.2297 -1.2536 -3.0829

CSCC(=O)Cl, C3H5ClOS:

Harmonic vibrations (cm^-1): 45, 92, 149, 180, 275, 373, 457, 578, 656, 724, 779, 894, 984, 1010, 1056, 1213, 1251, 1366, 1453, 1476, 1490, 1824, 3049, 3079, 3142, 3152, 3159
Zero-point energy: 202.8 kJ/mol
Entropy at 298.15 K (vibrations below 60 cm^-1 counted as 60): 364.0 J/(mol K)
Rotational constants (GHz): 3.924, 1.457, 1.240

11
CSCC(=O)Cl C3H5ClOS
C 0.9031 1.4262 -0.2943
H 1.8740 0.9373 -0.3227
H 0.8623 -1.2830 0.5724
H 0.3651 1.2405 -1.2205
C -0.9843 -1.1080 -0.4495
C -0.1326 -0.8875 0.7680
Cl -2.7268 -1.1057 -0.0944
O -0.5871 -1.2294 -1.5616
H -0.5732 -1.3657 1.6378
S -0.0445 0.8783 1.1360
H 1.0441 2.4971 -0.1714

CC(C)(CCO)c1n[nH]nc1C(F)F, C8H13F2N3O:

Harmonic vibrations (cm^-1): 45, 68, 82, 122, 143, 151, 174, 192, 240, 256, 291, 320, 326, 339, 357, 381, 404, 451, 493, 539, 563, 586, 631, 728, 787, 799, 812, 883, 958, 968, 1003, 1010, 1054, 1071, 1080, 1099, 1109, 1140, 1166, 1187, 1206, 1246, 1261, 1299, 1327, 1340, 1350, 1381, 1402, 1403, 1405, 1426, 1436, 1474, 1489, 1496, 1506, 1508, 1513, 1524, 1539, 1553, 3019, 3035, 3043, 3051, 3092, 3111, 3113, 3122, 3129, 3133, 3134, 3678, 3833
Zero-point energy: 577.7 kJ/mol
Entropy at 298.15 K (vibrations below 60 cm^-1 counted as 60): 488.2 J/(mol K)
Rotational constants (GHz): 0.746, 0.670, 0.505

27
CC(C)(CCO)c1n[nH]nc1C(F)F C8H13F2N3O
C 0.3251 -0.1045 -0.9396
C -0.5022 1.1679 -0.7109
C 0.5339 -0.8535 0.3536
H -0.5721 -0.5023 -2.8628
N 0.3150 -1.9013 2.3229
C -1.7466 -0.8151 1.7489
H -1.4939 0.8949 -0.3478
O -0.7993 3.2020 0.5889
F -2.5732 -1.0567 0.6986
C 0.1118 2.1678 0.2569
H 2.2890 0.8449 -0.8740
H -1.5316 2.7973 1.0593
N 1.5110 -2.0234 1.7957
H 0.4607 1.6595 1.1610
H 0.9692 2.6656 -0.1917
H 1.5163 0.8254 -2.4659
H 2.2408 -2.5387 2.2534
C 1.6800 0.2515 -1.5535
C -0.4338 -1.0169 -1.9114
H -1.4135 -1.2837 -1.5185
H 0.1299 -1.9317 -2.0946
H -2.0944 -1.3847 2.6067
N 1.7064 -1.4263 0.6312
F -1.8813 0.5125 2.0453
H -0.6525 1.6540 -1.6771
C -0.3371 -1.1584 1.4277
H 2.2424 -0.6460 -1.8025

O=C1[C@@H](CCl)CC[C@@H]1c1ccco1, C10H11ClO2:

Harmonic vibrations (cm^-1): 26, 47, 68, 100, 105, 186, 234, 256, 300, 362, 401, 502, 534, 569, 608, 667, 672, 724, 744, 764, 804, 821, 877, 886, 895, 902, 943, 953, 989, 1003, 1032, 1056, 1099, 1108, 1136, 1173, 1179, 1184, 1225, 1234, 1278, 1287, 1297, 1308, 1326, 1328, 1360, 1380, 1422, 1480, 1501, 1512, 1553, 1650, 1810, 3012, 3041, 3060, 3062, 3097, 3115, 3126, 3161, 3259, 3270, 3293
Zero-point energy: 504.5 kJ/mol
Entropy at 298.15 K (vibrations below 60 cm^-1 counted as 60): 453.9 J/(mol K)
Rotational constants (GHz): 1.769, 0.369, 0.352

24
O=C1[C@@H](CCl)CC[C@@H]1c1ccco1 C10H11ClO2
C 0.0938 0.3642 -0.5386
O -1.1345 -1.7396 -0.3365
H 0.3945 0.3054 -1.5892
H 0.9371 1.1295 1.2885
H 0.5756 -3.6533 0.4407
O -1.6198 1.4065 0.8007
C -1.1112 1.2162 -0.4510
Cl 1.9426 -3.1433 -1.3885
C 1.0661 -1.5783 0.6748
H 1.8544 1.6057 -0.1395
C 1.2948 0.7918 0.3147
H -1.7074 1.8737 -2.4304
C -2.7265 2.1871 0.6620
H 2.8338 -0.4386 1.2842
H 2.6693 -0.6911 -0.4538
H 0.7517 -1.5800 1.7257
C -2.9309 2.4974 -0.6390
C -0.1513 -1.0872 -0.1067
C -1.8740 1.8606 -1.3680
C 2.1184 -0.4919 0.4661
C 1.4353 -3.0009 0.3224
H -3.7302 3.0994 -1.0318
H -3.2460 2.4290 1.5701
H 2.2642 -3.3625 0.9231

O=C(O)CC=C=CCc1ccccc1, C12H12O2:

Harmonic vibrations (cm^-1): 25, 29, 38, 45, 64, 130, 169, 207, 275, 317, 332, 411, 425, 481, 523, 560, 573, 591, 622, 628, 712, 726, 758, 768, 836, 862, 864, 893, 916, 934, 952, 992, 1008, 1014, 1019, 1046, 1049, 1103, 1146, 1159, 1171, 1196, 1201, 1228, 1242, 1287, 1311, 1334, 1338, 1365, 1383, 1456, 1481, 1485, 1490, 1533, 1633, 1652, 1815, 2026, 3050, 3078, 3102, 3150, 3151, 3165, 3168, 3168, 3184, 3194, 3206, 3769
Zero-point energy: 551.6 kJ/mol
Entropy at 298.15 K (vibrations below 60 cm^-1 counted as 60): 485.9 J/(mol K)
Rotational constants (GHz): 1.276, 0.349, 0.292

26
O=C(O)CC=C=CCc1ccccc1 C12H12O2
O 1.8147 -0.4444 -2.5507
C -0.5180 -0.6141 1.5875
H 0.3057 2.1248 -3.6591
O 0.8136 -0.1812 -4.5380
C 1.6389 -0.3867 3.3540
H 2.4729 -0.3006 4.0362
H 2.8707 -0.4342 1.5933
C -1.6745 -0.7114 0.6218
C -1.1445 0.9839 -2.5583
C 0.7911 -0.5700 1.1035
C -1.5660 0.8046 -1.3326
C 0.2815 1.3922 -2.8538
C -1.9028 0.6028 -0.0858
C 0.3391 -0.4260 3.8424
H -2.3173 1.4202 0.4938
H 1.3141 -0.9911 -4.6992
C -0.7328 -0.5404 2.9609
H 0.9740 -0.6211 0.0364
C 1.0706 0.1767 -3.2629
H -1.4724 -1.4827 -0.1209
H -1.7445 -0.5769 3.3449
H 0.7464 1.8041 -1.9633
C 1.8620 -0.4606 1.9812
H -1.8015 0.7998 -3.3993
H -2.5784 -0.9970 1.1613
H 0.1572 -0.3710 4.9066